Calculated enthalpies of homolysis (gas phase, 298.15 K, some bonds left out, ±0.03 eV):

CC(=O)NC1(CCCc2nncs2)Cc2nn[nH]c2C1

{"bond": "C-C", "radicals_formed": "[CH2]CC1(NC(C)=O)Cc2nn[nH]c2C1 + [CH2]c1nncs1", "enthalpy_of_homolysis_ev": 3.585}
{"bond": "C-C", "radicals_formed": "CC(=O)N[C]1Cc2nn[nH]c2C1 + [CH2]CCc1nncs1", "enthalpy_of_homolysis_ev": 3.741}
{"bond": "C-H", "radicals_formed": "CC(=O)NC1(CC[CH]c2nncs2)Cc2nn[nH]c2C1 + hydrogen atom, [H]", "enthalpy_of_homolysis_ev": 3.834}
{"bond": "C-H", "radicals_formed": "CC(=O)NC1(CCCc2nncs2)[CH]c2[nH]nnc2C1 + hydrogen atom, [H]", "enthalpy_of_homolysis_ev": 3.844}
{"bond": "C-C", "radicals_formed": "methyl radical, [CH3] + O=[C]NC1(CCCc2nncs2)Cc2nn[nH]c2C1", "enthalpy_of_homolysis_ev": 3.865}
{"bond": "C-H", "radicals_formed": "CC(=O)NC1(CCCc2nncs2)[CH]c2nn[nH]c2C1 + hydrogen atom, [H]", "enthalpy_of_homolysis_ev": 4.003}
{"bond": "C-C", "radicals_formed": "[CH2]C1(NC(C)=O)Cc2nn[nH]c2C1 + [CH2]Cc1nncs1", "enthalpy_of_homolysis_ev": 4.115}
{"bond": "C-N", "radicals_formed": "CC([NH])=O + c1nnc(CCC[C]2Cc3nn[nH]c3C2)s1", "enthalpy_of_homolysis_ev": 4.197}
{"bond": "C-H", "radicals_formed": "CC(=O)NC1(C[CH]Cc2nncs2)Cc2nn[nH]c2C1 + hydrogen atom, [H]", "enthalpy_of_homolysis_ev": 4.259}
{"bond": "C-H", "radicals_formed": "[CH2]C(=O)NC1(CCCc2nncs2)Cc2nn[nH]c2C1 + hydrogen atom, [H]", "enthalpy_of_homolysis_ev": 4.260}
{"bond": "C-N", "radicals_formed": "acetyl radical, C[C]=O + [NH]C1(CCCc2nncs2)Cc2nn[nH]c2C1", "enthalpy_of_homolysis_ev": 4.272}
{"bond": "C-H", "radicals_formed": "CC(=O)NC1([CH]CCc2nncs2)Cc2nn[nH]c2C1 + hydrogen atom, [H]", "enthalpy_of_homolysis_ev": 4.283}
{"bond": "N-H", "radicals_formed": "CC(=O)NC1(CCCc2nncs2)CC2=C(C1)N=N[N]2 + hydrogen atom, [H]", "enthalpy_of_homolysis_ev": 4.288}
{"bond": "C-C", "radicals_formed": "[CH2]CCC1(NC(C)=O)Cc2nn[nH]c2C1 + [c]1nncs1", "enthalpy_of_homolysis_ev": 4.820}
{"bond": "N-H", "radicals_formed": "CC(=O)[N]C1(CCCc2nncs2)Cc2nn[nH]c2C1 + hydrogen atom, [H]", "enthalpy_of_homolysis_ev": 4.849}
{"bond": "C-H", "radicals_formed": "CC(=O)NC1(CCCc2nn[c]s2)Cc2nn[nH]c2C1 + hydrogen atom, [H]", "enthalpy_of_homolysis_ev": 4.955}

CC(=O)NC1(CCc2ccccc2)CCCCC1

{"bond": "C-C", "radicals_formed": "[CH2]C1(NC(C)=O)CCCCC1 + benzyl radical, [CH2]c1ccccc1", "enthalpy_of_homolysis_ev": 3.460}
{"bond": "C-C", "radicals_formed": "CC(=O)N[C]1CCCCC1 + [CH2]Cc1ccccc1", "enthalpy_of_homolysis_ev": 3.733}
{"bond": "C-C", "radicals_formed": "methyl radical, [CH3] + O=[C]NC1(CCc2ccccc2)CCCCC1", "enthalpy_of_homolysis_ev": 3.814}
{"bond": "C-H", "radicals_formed": "CC(=O)NC1(C[CH]c2ccccc2)CCCCC1 + hydrogen atom, [H]", "enthalpy_of_homolysis_ev": 3.821}
{"bond": "C-N", "radicals_formed": "CC([NH])=O + c1ccc(CC[C]2CCCCC2)cc1", "enthalpy_of_homolysis_ev": 4.153}
{"bond": "C-N", "radicals_formed": "acetyl radical, C[C]=O + [NH]C1(CCc2ccccc2)CCCCC1", "enthalpy_of_homolysis_ev": 4.208}
{"bond": "C-H", "radicals_formed": "CC(=O)NC1(CCc2ccccc2)CC[CH]CC1 + hydrogen atom, [H]", "enthalpy_of_homolysis_ev": 4.289}
{"bond": "C-H", "radicals_formed": "[CH2]C(=O)NC1(CCc2ccccc2)CCCCC1 + hydrogen atom, [H]", "enthalpy_of_homolysis_ev": 4.302}
{"bond": "C-H", "radicals_formed": "CC(=O)NC1(CCc2ccccc2)C[CH]CCC1 + hydrogen atom, [H]", "enthalpy_of_homolysis_ev": 4.304}
{"bond": "C-H", "radicals_formed": "CC(=O)NC1([CH]Cc2ccccc2)CCCCC1 + hydrogen atom, [H]", "enthalpy_of_homolysis_ev": 4.317}
{"bond": "C-H", "radicals_formed": "CC(=O)NC1(CCc2ccccc2)[CH]CCCC1 + hydrogen atom, [H]", "enthalpy_of_homolysis_ev": 4.328}
{"bond": "C-C", "radicals_formed": "[CH2]CC1(NC(C)=O)CCCCC1 + phenyl radical, [c]1ccccc1", "enthalpy_of_homolysis_ev": 4.500}
{"bond": "N-H", "radicals_formed": "CC(=O)[N]C1(CCc2ccccc2)CCCCC1 + hydrogen atom, [H]", "enthalpy_of_homolysis_ev": 4.675}
{"bond": "C-H", "radicals_formed": "CC(=O)NC1(CCc2[c]cccc2)CCCCC1 + hydrogen atom, [H]", "enthalpy_of_homolysis_ev": 4.864}
{"bond": "C-H", "radicals_formed": "CC(=O)NC1(CCc2c[c]ccc2)CCCCC1 + hydrogen atom, [H]", "enthalpy_of_homolysis_ev": 4.873}
{"bond": "C-H", "radicals_formed": "CC(=O)NC1(CCc2cc[c]cc2)CCCCC1 + hydrogen atom, [H]", "enthalpy_of_homolysis_ev": 4.896}

CC(=O)NC1(Cl)Cc2c(C=NO)n[nH]c2CC1F

{"bond": "N-O", "radicals_formed": "CC(=O)NC1(Cl)Cc2c(C=[N])n[nH]c2CC1F + hydroxyl radical, [OH]", "enthalpy_of_homolysis_ev": 2.730}
{"bond": "C-Cl", "radicals_formed": "CC(=O)N[C]1Cc2c(C=NO)n[nH]c2CC1F + chlorine atom, [Cl]", "enthalpy_of_homolysis_ev": 3.416}
{"bond": "O-H", "radicals_formed": "CC(=O)NC1(Cl)Cc2c(C=N[O])n[nH]c2CC1F + hydrogen atom, [H]", "enthalpy_of_homolysis_ev": 3.697}
{"bond": "C-H", "radicals_formed": "CC(=O)NC1(Cl)Cc2c(C=NO)n[nH]c2[CH]C1F + hydrogen atom, [H]", "enthalpy_of_homolysis_ev": 3.873}
{"bond": "C-C", "radicals_formed": "methyl radical, [CH3] + O=[C]NC1(Cl)Cc2c(C=NO)n[nH]c2CC1F", "enthalpy_of_homolysis_ev": 3.875}
{"bond": "C-H", "radicals_formed": "CC(=O)NC1(Cl)[CH]c2c(C=NO)n[nH]c2CC1F + hydrogen atom, [H]", "enthalpy_of_homolysis_ev": 3.894}
{"bond": "C-N", "radicals_formed": "CC([NH])=O + ON=Cc1n[nH]c2c1C[C](Cl)C(F)C2", "enthalpy_of_homolysis_ev": 4.034}
{"bond": "C-N", "radicals_formed": "acetyl radical, C[C]=O + [NH]C1(Cl)Cc2c(C=NO)n[nH]c2CC1F", "enthalpy_of_homolysis_ev": 4.134}
{"bond": "C-H", "radicals_formed": "[CH2]C(=O)NC1(Cl)Cc2c(C=NO)n[nH]c2CC1F + hydrogen atom, [H]", "enthalpy_of_homolysis_ev": 4.285}
{"bond": "C-H", "radicals_formed": "CC(=O)NC1(Cl)Cc2c(C=NO)n[nH]c2C[C]1F + hydrogen atom, [H]", "enthalpy_of_homolysis_ev": 4.311}
{"bond": "N-H", "radicals_formed": "CC(=O)NC1(Cl)CC2=C(CC1F)[N]N=C2C=NO + hydrogen atom, [H]", "enthalpy_of_homolysis_ev": 4.385}
{"bond": "C-H", "radicals_formed": "CC(=O)NC1(Cl)Cc2c([C]=NO)n[nH]c2CC1F + hydrogen atom, [H]", "enthalpy_of_homolysis_ev": 4.629}
{"bond": "N-H", "radicals_formed": "CC(=O)[N]C1(Cl)Cc2c(C=NO)n[nH]c2CC1F + hydrogen atom, [H]", "enthalpy_of_homolysis_ev": 4.678}
{"bond": "C-F", "radicals_formed": "CC(=O)NC1(Cl)[CH]Cc2[nH]nc(C=NO)c2C1 + fluorine atom, [F]", "enthalpy_of_homolysis_ev": 4.885}
{"bond": "C-C", "radicals_formed": "CC(=O)NC1(Cl)Cc2[c]n[nH]c2CC1F + [CH]=NO", "enthalpy_of_homolysis_ev": 5.168}

CC(=O)NC1(Cl)NCCC(C)C1[N+](=O)[O-]

{"bond": "C-Cl", "radicals_formed": "CC(=O)N[C]1NCCC(C)C1[N+](=O)[O-] + chlorine atom, [Cl]", "enthalpy_of_homolysis_ev": 3.231}
{"bond": "C-C", "radicals_formed": "CC(=O)NC1(Cl)NCC[CH]C1[N+](=O)[O-] + methyl radical, [CH3]", "enthalpy_of_homolysis_ev": 3.918}
{"bond": "C-C", "radicals_formed": "methyl radical, [CH3] + CC1CCNC(Cl)(N[C]=O)C1[N+](=O)[O-]", "enthalpy_of_homolysis_ev": 3.937}
{"bond": "C-N", "radicals_formed": "CC([NH])=O + CC1CCN[C](Cl)C1[N+](=O)[O-]", "enthalpy_of_homolysis_ev": 4.064}
{"bond": "C-H", "radicals_formed": "CC(=O)NC1(Cl)N[CH]CC(C)C1[N+](=O)[O-] + hydrogen atom, [H]", "enthalpy_of_homolysis_ev": 4.105}
{"bond": "C-H", "radicals_formed": "C[C]1CCNC(Cl)(NC(C)=O)C1[N+](=O)[O-] + hydrogen atom, [H]", "enthalpy_of_homolysis_ev": 4.223}
{"bond": "C-H", "radicals_formed": "[CH2]C(=O)NC1(Cl)NCCC(C)C1[N+](=O)[O-] + hydrogen atom, [H]", "enthalpy_of_homolysis_ev": 4.269}
{"bond": "C-H", "radicals_formed": "CC(=O)NC1(Cl)NC[CH]C(C)C1[N+](=O)[O-] + hydrogen atom, [H]", "enthalpy_of_homolysis_ev": 4.368}
{"bond": "N-H", "radicals_formed": "CC(=O)NC1(Cl)[N]CCC(C)C1[N+](=O)[O-] + hydrogen atom, [H]", "enthalpy_of_homolysis_ev": 4.413}
{"bond": "C-H", "radicals_formed": "[CH2]C1CCNC(Cl)(NC(C)=O)C1[N+](=O)[O-] + hydrogen atom, [H]", "enthalpy_of_homolysis_ev": 4.430}
{"bond": "N-H", "radicals_formed": "CC(=O)[N]C1(Cl)NCCC(C)C1[N+](=O)[O-] + hydrogen atom, [H]", "enthalpy_of_homolysis_ev": 4.848}

CC(=O)NC1(O)CCC(Cl)C1Sc1cccc(C)n1

{"bond": "C-S", "radicals_formed": "CC(=O)NC1(O)[CH]C(Cl)CC1 + Cc1cccc([S])n1", "enthalpy_of_homolysis_ev": 3.261}
{"bond": "C-Cl", "radicals_formed": "CC(=O)NC1(O)CC[CH]C1Sc1cccc(C)n1 + chlorine atom, [Cl]", "enthalpy_of_homolysis_ev": 3.572}
{"bond": "C-C", "radicals_formed": "methyl radical, [CH3] + Cc1cccc(SC2C(Cl)CCC2(O)N[C]=O)n1", "enthalpy_of_homolysis_ev": 3.915}
{"bond": "C-H", "radicals_formed": "[CH2]c1cccc(SC2C(Cl)CCC2(O)NC(C)=O)n1 + hydrogen atom, [H]", "enthalpy_of_homolysis_ev": 3.922}
{"bond": "C-O", "radicals_formed": "CC(=O)N[C]1CCC(Cl)C1Sc1cccc(C)n1 + hydroxyl radical, [OH]", "enthalpy_of_homolysis_ev": 4.032}
{"bond": "C-N", "radicals_formed": "CC([NH])=O + Cc1cccc(SC2[C](O)CCC2Cl)n1", "enthalpy_of_homolysis_ev": 4.075}
{"bond": "C-H", "radicals_formed": "CC(=O)NC1(O)CC[C](Cl)C1Sc1cccc(C)n1 + hydrogen atom, [H]", "enthalpy_of_homolysis_ev": 4.105}
{"bond": "C-H", "radicals_formed": "CC(=O)NC1(O)CCC(Cl)[C]1Sc1cccc(C)n1 + hydrogen atom, [H]", "enthalpy_of_homolysis_ev": 4.106}
{"bond": "C-H", "radicals_formed": "CC(=O)NC1(O)C[CH]C(Cl)C1Sc1cccc(C)n1 + hydrogen atom, [H]", "enthalpy_of_homolysis_ev": 4.220}
{"bond": "C-H", "radicals_formed": "[CH2]C(=O)NC1(O)CCC(Cl)C1Sc1cccc(C)n1 + hydrogen atom, [H]", "enthalpy_of_homolysis_ev": 4.271}
{"bond": "C-H", "radicals_formed": "CC(=O)NC1(O)[CH]CC(Cl)C1Sc1cccc(C)n1 + hydrogen atom, [H]", "enthalpy_of_homolysis_ev": 4.288}
{"bond": "C-N", "radicals_formed": "acetyl radical, C[C]=O + Cc1cccc(SC2C(Cl)CCC2([NH])O)n1", "enthalpy_of_homolysis_ev": 4.289}
{"bond": "C-C", "radicals_formed": "CC(=O)NC1(O)CCC(Cl)C1Sc1ccc[c]n1 + methyl radical, [CH3]", "enthalpy_of_homolysis_ev": 4.403}
{"bond": "O-H", "radicals_formed": "CC(=O)NC1([O])CCC(Cl)C1Sc1cccc(C)n1 + hydrogen atom, [H]", "enthalpy_of_homolysis_ev": 4.760}
{"bond": "N-H", "radicals_formed": "CC(=O)[N]C1(O)CCC(Cl)C1Sc1cccc(C)n1 + hydrogen atom, [H]", "enthalpy_of_homolysis_ev": 4.826}
{"bond": "C-H", "radicals_formed": "CC(=O)NC1(O)CCC(Cl)C1Sc1c[c]cc(C)n1 + hydrogen atom, [H]", "enthalpy_of_homolysis_ev": 4.870}
{"bond": "C-H", "radicals_formed": "CC(=O)NC1(O)CCC(Cl)C1Sc1cc[c]c(C)n1 + hydrogen atom, [H]", "enthalpy_of_homolysis_ev": 4.950}
{"bond": "C-H", "radicals_formed": "CC(=O)NC1(O)CCC(Cl)C1Sc1[c]ccc(C)n1 + hydrogen atom, [H]", "enthalpy_of_homolysis_ev": 4.968}

CC(=O)NC1(OC(F)(F)F)CC(C(N)=O)C1[N+](=O)[O-]

{"bond": "C-C", "radicals_formed": "CC(=O)NC1(OC(F)(F)F)C[CH]C1[N+](=O)[O-] + N[C]=O", "enthalpy_of_homolysis_ev": 3.873}
{"bond": "C-C", "radicals_formed": "methyl radical, [CH3] + NC(=O)C1CC(N[C]=O)(OC(F)(F)F)C1[N+](=O)[O-]", "enthalpy_of_homolysis_ev": 3.911}
{"bond": "C-O", "radicals_formed": "CC(=O)N[C]1CC(C(N)=O)C1[N+](=O)[O-] + [O]C(F)(F)F", "enthalpy_of_homolysis_ev": 4.033}
{"bond": "C-N", "radicals_formed": "acetyl radical, C[C]=O + [NH]C1(OC(F)(F)F)CC(C(N)=O)C1[N+](=O)[O-]", "enthalpy_of_homolysis_ev": 4.101}
{"bond": "C-N", "radicals_formed": "CC([NH])=O + NC(=O)C1C[C](OC(F)(F)F)C1[N+](=O)[O-]", "enthalpy_of_homolysis_ev": 4.231}
{"bond": "C-H", "radicals_formed": "CC(=O)NC1(OC(F)(F)F)C[C](C(N)=O)C1[N+](=O)[O-] + hydrogen atom, [H]", "enthalpy_of_homolysis_ev": 4.237}
{"bond": "C-H", "radicals_formed": "CC(=O)NC1(OC(F)(F)F)CC(C(N)=O)[C]1[N+](=O)[O-] + hydrogen atom, [H]", "enthalpy_of_homolysis_ev": 4.281}
{"bond": "C-H", "radicals_formed": "[CH2]C(=O)NC1(OC(F)(F)F)CC(C(N)=O)C1[N+](=O)[O-] + hydrogen atom, [H]", "enthalpy_of_homolysis_ev": 4.323}
{"bond": "C-H", "radicals_formed": "CC(=O)NC1(OC(F)(F)F)[CH]C(C(N)=O)C1[N+](=O)[O-] + hydrogen atom, [H]", "enthalpy_of_homolysis_ev": 4.477}
{"bond": "N-H", "radicals_formed": "CC(=O)[N]C1(OC(F)(F)F)CC(C(N)=O)C1[N+](=O)[O-] + hydrogen atom, [H]", "enthalpy_of_homolysis_ev": 4.696}
{"bond": "N-H", "radicals_formed": "CC(=O)NC1(OC(F)(F)F)CC(C([NH])=O)C1[N+](=O)[O-] + hydrogen atom, [H]", "enthalpy_of_homolysis_ev": 4.936}
{"bond": "C-F", "radicals_formed": "CC(=O)NC1(O[C](F)F)CC(C(N)=O)C1[N+](=O)[O-] + fluorine atom, [F]", "enthalpy_of_homolysis_ev": 5.512}